**Conformers (computed, isolated molecules, atoms numbered as in the SMILES, hydrogens last, ±0.004 eV)**

C[C@H](c1cccnc1)[C@H]1[C@H]2C[C@@H](C(F)F)C[C@H]2C[C@H]2NCC[C@@H]12:

conformer: shape | energy above the lowest (eV)
1: C1-C2-C3-C4 -67°; C1-C2-C9-C10 174°; C11-C12-C13-F14 63°; C2 on C9 equatorial; C11 on C10 axial; C16 on C17 equatorial; N20 on C19 equatorial; C22 on C23 axial | 0.000
2: C1-C2-C3-C4 -66°; C1-C2-C9-C10 174°; C11-C12-C13-F14 -58°; C2 on C9 equatorial; C11 on C10 axial; C16 on C17 equatorial; N20 on C19 equatorial; C22 on C23 axial | 0.004
3: C1-C2-C3-C4 -67°; C1-C2-C9-C10 175°; C11-C12-C13-F14 -178°; C2 on C9 equatorial; C11 on C10 axial; C16 on C17 equatorial; N20 on C19 equatorial; C22 on C23 axial | 0.008
4: C1-C2-C3-C4 108°; C1-C2-C9-C10 174°; C11-C12-C13-F14 -179°; C2 on C9 equatorial; C11 on C10 axial; C16 on C17 equatorial; N20 on C19 equatorial; C22 on C23 axial | 0.034
5: C1-C2-C3-C4 112°; C1-C2-C9-C10 176°; C11-C12-C13-F14 179° | 0.131

C[C@H](c1cccnc1)[C@H]1C[C@H](N(C)C)c2[nH]ncc21:

1: C1-C2-C3-C4 -28°; C1-C2-C9-C10 77°; C10-C11-N12-C13 -57° | 0.000
2: C1-C2-C3-C4 -59°; C1-C2-C9-C10 -178°; C10-C11-N12-C13 71° | 0.000
3: C1-C2-C3-C4 -34°; C1-C2-C9-C10 -58°; C10-C11-N12-C13 68° | 0.014
4: C1-C2-C3-C4 154°; C1-C2-C9-C10 74°; C10-C11-N12-C13 162° | 0.023
5: C1-C2-C3-C4 115°; C1-C2-C9-C10 180°; C10-C11-N12-C13 -61° | 0.031

C[C@H](c1cccnc1)[C@H]1C[C@@H](N(C)C)c2[nH]ncc21:

1: C1-C2-C3-C4 156°; C1-C2-C9-C10 70°; C10-C11-N12-C13 -68° | 0.000
2: C1-C2-C3-C4 -60°; C1-C2-C9-C10 -179°; C10-C11-N12-C13 -69° | 0.020
3: C1-C2-C3-C4 -23°; C1-C2-C9-C10 73°; C10-C11-N12-C13 59° | 0.025
4: C1-C2-C3-C4 -27°; C1-C2-C9-C10 -64°; C10-C11-N12-C13 58° | 0.057

C[C@H](c1cccnc1)[C@@H]1C[C@H](N(C)C)c2[nH]ncc21:

1: C1-C2-C3-C4 -52°; C1-C2-C9-C10 -177°; C10-C11-N12-C13 -59° | 0.000
2: C1-C2-C3-C4 126°; C1-C2-C9-C10 -179°; C10-C11-N12-C13 -59° | 0.041
3: C1-C2-C3-C4 -62°; C1-C2-C9-C10 -63°; C10-C11-N12-C13 -58° | 0.054
4: C1-C2-C3-C4 -50°; C1-C2-C9-C10 -178°; C10-C11-N12-C13 72° | 0.054
5: C1-C2-C3-C4 119°; C1-C2-C9-C10 -64°; C10-C11-N12-C13 68° | 0.065

C[C@H](c1cccnc1)[C@@H]1C[C@@H](N(C)C)c2[nH]ncc21:

1: C1-C2-C3-C4 -50°; C1-C2-C9-C10 179°; C10-C11-N12-C13 57° | 0.000
2: C1-C2-C3-C4 131°; C1-C2-C9-C10 178°; C10-C11-N12-C13 -70° | 0.048
3: C1-C2-C3-C4 -54°; C1-C2-C9-C10 -178°; C10-C11-N12-C13 55° | 0.072
4: C1-C2-C3-C4 -63°; C1-C2-C9-C10 -63°; C10-C11-N12-C13 62° | 0.076
5: C1-C2-C3-C4 119°; C1-C2-C9-C10 -63°; C10-C11-N12-C13 -71° | 0.078

C[C@H](c1cccnc1)[C@H]1C[C@H]2CCCC[C@]2(CN)N1:

1: C1-C2-C3-C4 -38°; C1-C2-C9-C10 70°; C15-C16-C17-N18 -68°; C16-C17-N18-H42 -153°; C10 on C11 equatorial; C17 on C16 axial; N19 on C16 equatorial | 0.000
2: C1-C2-C3-C4 -61°; C1-C2-C9-C10 180°; C15-C16-C17-N18 -70°; C16-C17-N18-H42 75°; C10 on C11 equatorial; C17 on C16 axial; N19 on C16 equatorial | 0.042
3: C1-C2-C3-C4 123°; C1-C2-C9-C10 179°; C15-C16-C17-N18 -70°; C16-C17-N18-H42 74°; C10 on C11 equatorial; C17 on C16 axial; N19 on C16 equatorial | 0.064
4: C1-C2-C3-C4 118°; C1-C2-C9-C10 179°; C15-C16-C17-N18 -76°; C16-C17-N18-H42 -89°; C10 on C11 equatorial; C17 on C16 axial; N19 on C16 equatorial | 0.134